**Bonds broken and formed (computed, gas phase, 298.15 K, bond dissociation enthalpies in kJ/mol, ±2 kJ/mol)**

CC#CCC(=O)C=CO + methane (C) -> methanol (CO) + C=CC(=O)CC#CC: ΔH 92 kJ/mol
  broken: O-C in CC#CCC(=O)C=CO 502, C-H in methane (C) 438
  formed: O-C in methanol (CO) 384, C-H in C=CC(=O)CC#CC 464